Relaxed molecules, calculated positions (Å). Atoms in the order of the SMILES, hydrogens last

## C/C(=C\P(C)C)[S@](C)=O

22
C/C(=C\P(C)C)[S@](C)=O
C -1.764 -0.707 -1.205
C -0.380 -0.834 -0.648
C 0.435 0.136 -0.230
P 0.012 1.905 -0.212
C 1.617 2.562 -0.819
C 0.250 2.210 1.586
S 0.304 -2.497 -0.646
C -0.812 -3.168 0.597
O 1.642 -2.444 -0.016
H -2.513 -1.005 -0.469
H -1.887 -1.347 -2.080
H -1.961 0.323 -1.490
H 1.420 -0.171 0.123
H 1.623 3.647 -0.714
H 1.734 2.322 -1.875
H 2.459 2.146 -0.266
H 0.243 3.284 1.769
H 1.192 1.794 1.945
H -0.572 1.764 2.145
H -0.701 -2.584 1.508
H -1.836 -3.143 0.231
H -0.503 -4.197 0.764

Double bonds: C2=C3, S7=O9

C2=C3 E: S7 and P4 on opposite sides

## CS(=O)(=O)[C@H](CCO)C(=O)O

21
CS(=O)(=O)[C@H](CCO)C(=O)O
C 2.642 0.669 -0.211
S 1.263 -0.422 -0.263
O 0.791 -0.478 -1.626
O 1.606 -1.643 0.407
C -0.001 0.380 0.734
C -1.151 -0.594 1.035
C -1.653 -1.457 -0.117
O -1.965 -0.689 -1.281
C -0.372 1.740 0.128
O 0.317 2.700 0.360
O -1.464 1.816 -0.613
H 2.346 1.645 -0.584
H 3.388 0.207 -0.855
H 3.002 0.730 0.812
H 0.513 0.621 1.664
H -1.974 0.003 1.431
H -0.826 -1.267 1.830
H -0.918 -2.221 -0.369
H -2.569 -1.956 0.192
H -1.168 -0.701 -1.830
H -1.806 0.919 -0.841

Double bonds: S2=O3, S2=O4, C9=O10

C5 [C@H]: H15, C6, C9 anticlockwise seen from S2

## COc1ccc(-c2cc(=O)cco2)cc1

25
COc1ccc(-c2cc(=O)cco2)cc1
C -1.285 -2.490 3.803
O -1.720 -1.246 3.283
C -1.124 -0.810 2.148
C -1.565 0.423 1.663
C -1.015 0.957 0.515
C -0.014 0.271 -0.185
C 0.555 0.827 -1.418
C 1.181 0.129 -2.389
C 1.724 0.776 -3.575
O 2.309 0.172 -4.464
C 1.491 2.218 -3.605
C 0.845 2.819 -2.597
O 0.376 2.174 -1.504
C 0.423 -0.954 0.313
C -0.122 -1.500 1.469
H -1.874 -2.661 4.697
H -0.228 -2.457 4.063
H -1.462 -3.297 3.090
H -2.343 0.943 2.205
H -1.364 1.910 0.148
H 1.274 -0.942 -2.309
H 1.839 2.796 -4.446
H 0.630 3.874 -2.545
H 1.217 -1.488 -0.190
H 0.248 -2.447 1.830

Double bond: C9=O10
Aromatic bonds: C3:C4, C3:C15, C4:C5, C5:C6, C6:C14, C7:C8, C7:O13, C8:C9, C9:C11, C11:C12, C12:O13, C14:C15

## C=CC/C=C(\CCO)C1CC1

27
C=CC/C=C(\CCO)C1CC1
C -0.155 2.636 -1.291
C -1.091 2.642 -0.341
C -1.130 1.739 0.862
C 0.049 0.825 0.960
C 0.050 -0.510 0.837
C -1.192 -1.337 0.622
C -1.473 -1.609 -0.853
O -1.842 -0.439 -1.560
C 1.313 -1.299 0.872
C 2.053 -1.593 -0.415
C 2.661 -0.693 0.623
H 0.688 1.959 -1.254
H -0.210 3.316 -2.128
H -1.913 3.345 -0.424
H -2.066 1.180 0.833
H -1.178 2.371 1.755
H 1.002 1.317 1.127
H -1.065 -2.298 1.126
H -2.070 -0.858 1.056
H -2.320 -2.287 -0.945
H -0.607 -2.089 -1.316
H -1.151 0.220 -1.452
H 1.297 -2.122 1.576
H 2.469 -2.580 -0.553
H 1.677 -1.122 -1.311
H 2.717 0.360 0.394
H 3.490 -1.074 1.200

Double bonds: C1=C2, C4=C5

C4=C5 E: C3 and C9 on opposite sides